**Conformers, computed (isolated molecules, atoms numbered as in the SMILES, hydrogens last, machine-learned potential, ±0.004 eV)**

O=C(O)/C=C\c1ccc(C(F)(F)F)cc1:

{"conformer": "1", "shape": "O1-C2-O3-H16 0°; O1-C2-C4-C5 -2°; C4-C5-C6-C7 -35°; C8-C9-C10-F11 18°", "delta_e_ev": 0.000}
{"conformer": "2", "shape": "O1-C2-O3-H16 1°; O1-C2-C4-C5 -158°; C4-C5-C6-C7 46°; C8-C9-C10-F11 39°", "delta_e_ev": 0.045}
{"conformer": "3", "shape": "O1-C2-O3-H16 -180°; O1-C2-C4-C5 143°; C4-C5-C6-C7 142°; C8-C9-C10-F11 160°", "delta_e_ev": 0.176}
{"conformer": "4", "shape": "O1-C2-O3-H16 -180°; O1-C2-C4-C5 144°; C4-C5-C6-C7 143°; C8-C9-C10-F11 58°", "delta_e_ev": 0.177}
{"conformer": "5", "shape": "O1-C2-O3-H16 -180°; O1-C2-C4-C5 147°; C4-C5-C6-C7 140°; C8-C9-C10-F11 -37°", "delta_e_ev": 0.177}

O=C(O)/C=C/c1ccc(Cl)cc1:

{"conformer": "1", "shape": "O1-C2-O3-H13 0°; O1-C2-C4-C5 -1°; C4-C5-C6-C7 1°", "delta_e_ev": 0.000}
{"conformer": "2", "shape": "O1-C2-O3-H13 0°; O1-C2-C4-C5 -179°; C4-C5-C6-C7 -1°", "delta_e_ev": 0.017}
{"conformer": "3", "shape": "O1-C2-O3-H13 -180°; O1-C2-C4-C5 -1°; C4-C5-C6-C7 -177°", "delta_e_ev": 0.242}
{"conformer": "4", "shape": "O1-C2-O3-H13 171°; O1-C2-C4-C5 159°; C4-C5-C6-C7 6°", "delta_e_ev": 0.296}

O=C(O)/C=C\c1ccc(Cl)cc1:

{"conformer": "1", "shape": "O1-C2-O3-H13 0°; O1-C2-C4-C5 -1°; C4-C5-C6-C7 180°", "delta_e_ev": 0.000}
{"conformer": "2", "shape": "O1-C2-O3-H13 -1°; O1-C2-C4-C5 157°; C4-C5-C6-C7 142°", "delta_e_ev": 0.064}
{"conformer": "3", "shape": "O1-C2-O3-H13 -180°; O1-C2-C4-C5 150°; C4-C5-C6-C7 140°", "delta_e_ev": 0.179}
{"conformer": "4", "shape": "O1-C2-O3-H13 178°; O1-C2-C4-C5 -14°; C4-C5-C6-C7 -175°", "delta_e_ev": 0.233}

O=C(O)C/C=C\Br:

{"conformer": "1", "shape": "O1-C2-O3-H8 0°; O1-C2-C4-C5 0°; C2-C4-C5-C6 179°", "delta_e_ev": 0.000}
{"conformer": "2", "shape": "O1-C2-O3-H8 0°; O1-C2-C4-C5 -8°; C2-C4-C5-C6 -157°", "delta_e_ev": 0.002}
{"conformer": "3", "shape": "O1-C2-O3-H8 0°; O1-C2-C4-C5 -133°; C2-C4-C5-C6 124°", "delta_e_ev": 0.051}
{"conformer": "4", "shape": "O1-C2-O3-H8 -180°; O1-C2-C4-C5 111°; C2-C4-C5-C6 95°", "delta_e_ev": 0.167}

O=C(O)C/C=C/CC(=O)O:

{"conformer": "1", "shape": "O1-C2-O3-H11 0°; O1-C2-C4-C5 -9°; C2-C4-C5-C6 -128°; C5-C6-C7-C8 128°; C6-C7-C8-O9 9°", "delta_e_ev": 0.000}
{"conformer": "2", "shape": "O1-C2-O3-H11 0°; O1-C2-C4-C5 12°; C2-C4-C5-C6 130°; C5-C6-C7-C8 130°; C6-C7-C8-O9 12°", "delta_e_ev": 0.004}
{"conformer": "3", "shape": "O1-C2-O3-H11 0°; O1-C2-C4-C5 7°; C2-C4-C5-C6 128°; C5-C6-C7-C8 -117°; C6-C7-C8-O9 121°", "delta_e_ev": 0.021}
{"conformer": "4", "shape": "O1-C2-O3-H11 0°; O1-C2-C4-C5 10°; C2-C4-C5-C6 129°; C5-C6-C7-C8 120°; C6-C7-C8-O9 -130°", "delta_e_ev": 0.030}
{"conformer": "5", "shape": "O1-C2-O3-H11 1°; O1-C2-C4-C5 -122°; C2-C4-C5-C6 117°; C5-C6-C7-C8 117°; C6-C7-C8-O9 -122°", "delta_e_ev": 0.041}

O=C(O)C/C=C/CO:

{"conformer": "1", "shape": "O1-C2-O3-H9 0°; O1-C2-C4-C5 7°; C2-C4-C5-C6 123°; C5-C6-C7-O8 117°; C6-C7-O8-H16 -57°", "delta_e_ev": 0.000}
{"conformer": "2", "shape": "O1-C2-O3-H9 0°; O1-C2-C4-C5 10°; C2-C4-C5-C6 126°; C5-C6-C7-O8 -122°; C6-C7-O8-H16 57°", "delta_e_ev": 0.011}
{"conformer": "3", "shape": "O1-C2-O3-H9 0°; O1-C2-C4-C5 -124°; C2-C4-C5-C6 119°; C5-C6-C7-O8 122°; C6-C7-O8-H16 -56°", "delta_e_ev": 0.025}
{"conformer": "4", "shape": "O1-C2-O3-H9 0°; O1-C2-C4-C5 -10°; C2-C4-C5-C6 -127°; C5-C6-C7-O8 6°; C6-C7-O8-H16 63°", "delta_e_ev": 0.043}
{"conformer": "5", "shape": "O1-C2-O3-H9 0°; O1-C2-C4-C5 5°; C2-C4-C5-C6 125°; C5-C6-C7-O8 -4°; C6-C7-O8-H16 175°", "delta_e_ev": 0.058}